# Heats of reaction (computed, isolated molecules, 298.15 K, ±0.6 kcal/mol)

reaction	heat of reaction (kcal/mol)
CNc1nn[nH]c1Cl + hydrogen chloride, Cl ⇌ CNc1c[nH]nn1 + chlorine, ClCl	24.3
CNc1nn[nH]c1[N+](=O)[O-] + water, O ⇌ CNc1c[nH]nn1 + nitric acid, O[N+](=O)[O-]	29.1
ClCNc1c[nH]nn1 + hydrogen chloride, Cl ⇌ CNc1c[nH]nn1 + chlorine, ClCl	32.4
CN=C(C)C1CCC(O)CC1 + water, O ⇌ CC(=O)C1CCC(O)CC1 + methylamine, CN	-0.2
ethane, CC + O=CC1CCC(O)CC1 ⇌ CC(=O)C1CCC(O)CC1 + methane, C	-9.4
CC(O)C1CCC(O)CC1 ⇌ CC(=O)C1CCC(O)CC1 + hydrogen, [H][H]	13.5
CC(=O)C1(Cl)CCC(O)CC1 + hydrogen chloride, Cl ⇌ CC(=O)C1CCC(O)CC1 + chlorine, ClCl	31.5
COC(C)(O)C1CCC(O)CC1 ⇌ CC(=O)C1CCC(O)CC1 + methanol, CO	7.8
CC(=O)C1CCC(O)CC1Cl + hydrogen chloride, Cl ⇌ CC(=O)C1CCC(O)CC1 + chlorine, ClCl	31.7
CC(O)(C#N)C1CCC(O)CC1 ⇌ CC(=O)C1CCC(O)CC1 + hydrogen cyanide, C#N	10.4
CC(=O)C1CC=CCC1 + water, O ⇌ CC(=O)C1CCC(O)CC1	-10.6